Electron affinities of radicals, calculated (gas phase, 298.15 K, ±3 kJ/mol):

radical: anion; electron affinity (kJ/mol)
C1CCCC([N]CC2CSCCCN2)CC1: C1CCCC([N-]CC2CSCCCN2)CC1; 124
C1CCCC(NCC2CSCCC[N]2)CC1: C1CCCC(NCC2CSCCC[N-]2)CC1; 122
C1CCCC23C[N]C2CCCC3CC1: C1CCCC23C[N-]C2CCCC3CC1; 76